Computed conformers (isolated molecules, atoms numbered as in the SMILES, hydrogens last, machine-learned potential, ±0.4 kJ/mol):

C1CC[C@H]2CNCS[C@H]2CC1:

conformer	shape	relative energy (kJ/mol)
1	C3 on C4 equatorial; C10 on C9 axial	0.0
2	C3 on C4 equatorial; C10 on C9 axial	4.6
3	C3 on C4 equatorial; C10 on C9 axial	5.1
4	differs in other angles	8.9
5	differs in other angles	26.9

N#CCCC(=O)c1ccc(C#N)cc1:

conformer	shape	relative energy (kJ/mol)
1	C2-C3-C4-C5 179°; C3-C4-C5-O6 0°; C4-C5-C7-C8 1°	0.0
2	C2-C3-C4-C5 70°; C3-C4-C5-O6 9°; C4-C5-C7-C8 176°	3.8
3	C2-C3-C4-C5 69°; C3-C4-C5-O6 69°; C4-C5-C7-C8 -166°	8.2
4	C2-C3-C4-C5 -178°; C3-C4-C5-O6 -96°; C4-C5-C7-C8 -177°	10.6

CC(=O)OCCS:

conformer	shape	relative energy (kJ/mol)
1	C1-C2-O4-C5 -179°; C2-O4-C5-C6 -82°; O4-C5-C6-S7 -177°; C5-C6-S7-H15 -68°	0.0
2	C1-C2-O4-C5 -180°; C2-O4-C5-C6 -180°; O4-C5-C6-S7 66°; C5-C6-S7-H15 -60°	0.9
3	C1-C2-O4-C5 -180°; C2-O4-C5-C6 -80°; O4-C5-C6-S7 -176°; C5-C6-S7-H15 68°	1.3
4	C1-C2-O4-C5 180°; C2-O4-C5-C6 178°; O4-C5-C6-S7 179°; C5-C6-S7-H15 66°	2.9
5	C1-C2-O4-C5 -179°; C2-O4-C5-C6 78°; O4-C5-C6-S7 59°; C5-C6-S7-H15 66°	4.8